Proton affinities, computed (gas phase, 298.15 K, ±0.02 eV)

**CCNS(=O)(=O)CCO**

| ion formed | atom | proton affinity (eV) |
| --- | --- | --- |
| CCNS(=O)(=[OH+])CCO | O | 8.808 |

**NC(=O)c1ccncc1C(F)(F)F**

| ion formed | atom | proton affinity (eV) |
| --- | --- | --- |
| NC(=O)c1cc[nH+]cc1C(F)(F)F | N | 9.218 |
| NC(=[OH+])c1ccncc1C(F)(F)F | O | 8.801 |

**N#CCOC(=O)C(N)O**

| ion formed | atom | proton affinity (eV) |
| --- | --- | --- |
| N#CCOC(=O)C([NH3+])O | N | 8.913 |
| [NH+]#CCOC(=O)C(N)O | N | 8.030 |

**NC(CC1CO1)c1ccccc1**

| ion formed | atom | proton affinity (eV) |
| --- | --- | --- |
| [NH3+]C(CC1CO1)c1ccccc1 | N | 9.960 |